Reaction energies (calculated, gas phase, 298.15 K, ±0.04 eV):

reaction: heat of reaction (eV) | ΔG (eV)
- CC(=O)Nc1cnc(-c2ccccc2)nc1 + ClCl → CC(=O)Nc1cnc(-c2ccccc2)nc1Cl + Cl: -1.417 | -1.382
- CC(=O)Nc1cnc(-c2ccccc2)nc1 + O[N+](=O)[O-] → CC(=O)Nc1cnc(-c2cccc([N+](=O)[O-])c2)nc1 + O: -1.341 | -1.271
- CC(=O)Nc1cnc(-c2ccccc2)nc1 + O[N+](=O)[O-] → CC(=O)Nc1cnc(-c2ccccc2)nc1[N+](=O)[O-] + O: -1.238 | -1.157
- CC(=O)Nc1cnc(-c2ccccc2)nc1 + C → CC + O=CNc1cnc(-c2ccccc2)nc1: 0.449 | 0.429
- CC(=O)Nc1cnc(-c2ccccc2)nc1 + ClCl → CC(=O)Nc1cnc(-c2cccc(Cl)c2)nc1 + Cl: -1.284 | -1.255
- CC(=O)Nc1cnc(-c2ccccc2)nc1 + ClCl → O=C(CCl)Nc1cnc(-c2ccccc2)nc1 + Cl: -1.155 | -1.099
- CC(=O)Nc1cnc(-c2ccccc2)nc1 + O → CC(=O)O + Nc1cnc(-c2ccccc2)nc1: 0.039 | -0.029